Vibrations (calculated, isolated molecules, harmonic):

Nc1ccnc(NC(=O)n2ncnn2)c1CO, C8H9N7O2:

Harmonic vibrations (cm^-1): 40, 52, 73, 113, 128, 159, 184, 196, 222, 246, 327, 332, 352, 408, 468, 481, 507, 516, 540, 575, 604, 633, 651, 665, 680, 717, 739, 760, 789, 838, 863, 903, 906, 942, 983, 1004, 1034, 1052, 1054, 1115, 1134, 1141, 1198, 1218, 1229, 1240, 1283, 1290, 1316, 1321, 1363, 1372, 1390, 1435, 1480, 1494, 1511, 1522, 1554, 1625, 1652, 1681, 1830, 3060, 3108, 3181, 3198, 3299, 3550, 3565, 3679, 3786
Zero-point energy: 122.3 kcal/mol
Entropy at 298.15 K (vibrations below 60 cm^-1 counted as 60): 493.8 J/(mol K)
Rotational constants (GHz): 1.103, 0.276, 0.230

Nc1ccnc(NO)n1, C4H6N4O:

Harmonic vibrations (cm^-1): 127, 186, 224, 263, 355, 375, 415, 443, 485, 503, 553, 579, 709, 729, 793, 815, 849, 978, 999, 1002, 1063, 1133, 1149, 1281, 1344, 1369, 1405, 1480, 1518, 1574, 1623, 1641, 1665, 3186, 3219, 3582, 3599, 3605, 3735
Zero-point energy: 72.3 kcal/mol
Entropy at 298.15 K (vibrations below 60 cm^-1 counted as 60): 359.9 J/(mol K)
Rotational constants (GHz): 3.858, 1.219, 0.930

Nc1ccnc(S(=O)(=O)CS(N)(=O)=O)c1, C6H9N3O4S2:

Harmonic vibrations (cm^-1): 33, 47, 66, 135, 151, 176, 216, 222, 248, 271, 310, 334, 349, 358, 379, 423, 453, 461, 466, 493, 530, 534, 540, 567, 635, 664, 732, 741, 776, 790, 848, 852, 885, 911, 935, 988, 1006, 1087, 1101, 1110, 1121, 1148, 1181, 1206, 1241, 1296, 1317, 1362, 1374, 1407, 1433, 1466, 1519, 1599, 1612, 1647, 1675, 3081, 3157, 3184, 3200, 3210, 3503, 3596, 3635, 3709
Zero-point energy: 108.2 kcal/mol
Entropy at 298.15 K (vibrations below 60 cm^-1 counted as 60): 496.5 J/(mol K)
Rotational constants (GHz): 0.819, 0.355, 0.324

Nc1ccnc2cn(/C=C/[C@H]3CNCC[C@]3(N)OC(F)(F)F)cc12, C15H18F3N5O:

Harmonic vibrations (cm^-1): 11, 26, 32, 37, 64, 98, 124, 140, 144, 163, 186, 192, 233, 254, 259, 287, 299, 315, 334, 343, 362, 376, 408, 424, 439, 463, 497, 506, 535, 540, 555, 559, 562, 604, 616, 624, 632, 641, 648, 662, 680, 705, 740, 754, 786, 787, 795, 812, 822, 836, 848, 868, 893, 922, 935, 954, 963, 971, 1013, 1027, 1039, 1046, 1070, 1099, 1108, 1151, 1160, 1165, 1172, 1192, 1201, 1225, 1236, 1238, 1245, 1260, 1307, 1314, 1320, 1341, 1345, 1359, 1364, 1379, 1392, 1402, 1407, 1413, 1415, 1436, 1450, 1490, 1491, 1501, 1504, 1505, 1576, 1607, 1663, 1670, 1670, 1728, 3036, 3053, 3057, 3069, 3097, 3108, 3120, 3155, 3182, 3186, 3188, 3258, 3291, 3517, 3532, 3572, 3631, 3680
Zero-point energy: 209.7 kcal/mol
Entropy at 298.15 K (vibrations below 60 cm^-1 counted as 60): 624.7 J/(mol K)
Rotational constants (GHz): 0.660, 0.082, 0.079

Nc1ccnc2cn(/C=C\[C@H]3CNCC[C@]3(N)OC(F)(F)F)cc12, C15H18F3N5O:

Harmonic vibrations (cm^-1): 20, 26, 34, 48, 77, 90, 105, 132, 157, 178, 197, 215, 234, 268, 287, 305, 310, 328, 335, 352, 354, 380, 411, 443, 454, 479, 503, 510, 520, 528, 545, 561, 567, 584, 615, 619, 631, 640, 663, 676, 692, 728, 763, 776, 788, 792, 796, 811, 820, 836, 850, 893, 899, 924, 961, 970, 986, 1001, 1016, 1030, 1056, 1069, 1084, 1098, 1106, 1112, 1150, 1172, 1182, 1186, 1196, 1226, 1230, 1238, 1250, 1285, 1294, 1308, 1318, 1330, 1353, 1363, 1375, 1385, 1387, 1397, 1412, 1418, 1434, 1440, 1461, 1484, 1486, 1500, 1503, 1515, 1578, 1605, 1664, 1669, 1674, 1719, 2970, 2982, 3062, 3091, 3094, 3100, 3125, 3152, 3154, 3185, 3193, 3274, 3285, 3536, 3544, 3577, 3624, 3686
Zero-point energy: 210.2 kcal/mol
Entropy at 298.15 K (vibrations below 60 cm^-1 counted as 60): 617.4 J/(mol K)
Rotational constants (GHz): 0.364, 0.153, 0.129